## Reaction enthalpies from bond strengths (calculated, gas phase, 298.15 K, bond dissociation enthalpies in kJ/mol, ±2 kJ/mol)

CC(C)(C)CC(O)CC(C)(C)C + hydrogen ([H][H]) → neopentane (CC(C)(C)C) + CC(C)(C)CCO; broken C-C in CC(C)(C)CC(O)CC(C)(C)C 349, H-H in hydrogen ([H][H]) 435; formed C-H in neopentane (CC(C)(C)C) 429, C-H in CC(C)(C)CCO 393; ΔH 784 - 822 = -38 kJ/mol